Vibrations of CC[C@@H]1Cc2nc([C@H](O)C#N)c(N)cc2S1, C11H13N3OS, computed (isolated molecules, harmonic)

Frequencies (harmonic, cm-1): 38, 55, 66, 108, 117, 162, 182, 198, 233, 242, 268, 279, 322, 330, 339, 363, 391, 431, 448, 489, 516, 526, 555, 594, 615, 638, 682, 702, 714, 741, 793, 830, 848, 870, 890, 943, 972, 1011, 1038, 1060, 1100, 1110, 1117, 1127, 1204, 1207, 1228, 1249, 1275, 1278, 1306, 1324, 1332, 1354, 1366, 1388, 1418, 1445, 1472, 1478, 1487, 1488, 1506, 1516, 1613, 1634, 1682, 2279, 3023, 3024, 3036, 3038, 3062, 3089, 3103, 3113, 3125, 3179, 3539, 3620, 3642
Zero-point energy: 605.2 kJ/mol
Entropy at 298.15 K (vibrations below 60 cm^-1 counted as 60): 515.0 J/(mol K)
Rotational constants (GHz): 0.962, 0.268, 0.246